Calculated positions (Å) and forces (meV/Å, ±9), distorted molecules. Atoms in the order of the SMILES, hydrogens last

CC(=O)N[C@@H]1NC(=O)[C@@H]1S(C)(=O)=O

Energy above the relaxed shape: 3063 meV

atom  x (Å)   y (Å)   z (Å)   Fx (meV/Å)  Fy (meV/Å)  Fz (meV/Å)
C1    -1.738  -0.817  3.203   -2386       813         -4774
C2    -1.226  -1.445  1.803   -2443       -1417       1418
O3    -1.657  -2.590  1.484   1784        3090        445
N4    -0.536  -0.590  0.960   -1669       -1032       3724
C5    -0.039  -1.089  -0.186  1368        758         -3193
N6    1.338   -1.498  -0.247  2554        661         -1005
C7    1.765   -0.521  -1.290  -8123       -3312       6469
O8    2.719   -0.333  -1.842  6506        1438        -3910
C9    0.278   0.058   -1.212  -267        -4639       -3885
S10   0.166   1.667   -0.774  -7333       224         -7836
C11   1.104   2.347   -2.238  -2550       2011        3489
O12   0.641   1.737   0.497   3356        1835        5526
O13   -1.279  2.014   -1.021  3376        63          738
H14   -1.191  -0.005  3.553   1342        1062        751
H15   -2.776  -0.312  2.890   2029        -1192       611
H16   -1.962  -1.566  3.884   -61         -1317       1174
H17   -0.082  0.225   1.332   -170        -15         359
H18   -0.633  -1.853  -0.625  -1061       -368        20
H19   1.798   -2.298  0.237   -500        979         -806
H20   -0.302  -0.210  -2.250  1453        1187        2398
H21   2.062   1.927   -2.112  1213        -73         -695
H22   0.935   3.384   -1.837  1113        -291        -1097
H23   0.448   2.224   -3.097  469         -468        81

Fc1ccc([C@@H]2CN=NN2)cc1

Energy above the relaxed shape: 1372 meV

atom  x (Å)   y (Å)   z (Å)   Fx (meV/Å)  Fy (meV/Å)  Fz (meV/Å)
F1    2.323   -2.071  2.744   -16         14          -14
C2    1.495   -1.394  1.935   19          -15         -8
C3    2.034   -0.656  0.895   7           -2          32
C4    1.174   0.048   0.063   24          14          -24
C5    -0.207  0.011   0.268   88          144         18
C6    -1.151  0.753   -0.646  -25         -215        -298
C7    -1.227  0.195   -2.073  541         1114        -40
N8    -0.333  1.075   -2.859  1937        4203        1237
N9    -0.015  2.301   -2.071  -2326       -7159       -4490
N10   -0.712  2.112   -0.974  439         1689        2596
C11   -0.711  -0.741  1.326   -22         7           -12
C12   0.135   -1.453  2.169   -20         -11         1
H13   3.104   -0.637  0.751   -10         2           -6
H14   1.585   0.627   -0.754  -18         -6          -14
H15   -2.137  0.790   -0.191  16          107         56
H16   -2.229  0.289   -2.492  -66         31          19
H17   -0.897  -0.837  -2.163  91          31          -25
H18   -0.157  2.605   -0.290  -646        46          972
H19   -1.779  -0.771  1.498   -17         1           15
H20   -0.243  -2.037  2.996   2           10          -15

CN(C)[C@@H](C=O)/C=C\C(C)(C)C

Energy above the relaxed shape: 1728 meV

atom  x (Å)   y (Å)   z (Å)   Fx (meV/Å)  Fy (meV/Å)  Fz (meV/Å)
C1    0.269   -0.955  -3.335  11          -18         4
N2    0.490   0.167   -2.435  -35         -18         2
C3    -0.664  1.052   -2.476  28          41          3
C4    0.743   -0.312  -1.079  65          -14         -35
C5    2.013   -1.147  -1.095  -64         59          -8
O6    2.118   -2.233  -0.582  5           -36         31
C7    1.020   0.845   -0.160  -109        -28         195
C8    0.570   1.063   1.081   -1083       -1101       716
C9    -0.578  0.081   2.099   6229        5628        -5268
C10   -0.538  0.951   3.277   -1262       -535        1896
C11   -1.770  0.168   1.275   -2269       -1057       457
C12   0.160   -1.163  2.181   -621        -2184       1216
H13   -0.603  -1.558  -3.041  -4          2           1
H14   1.141   -1.608  -3.354  -1          2           2
H15   0.105   -0.580  -4.342  -3          6           -18
H16   -1.590  0.542   -2.173  -18         -18         2
H17   -0.511  1.902   -1.815  7           -18         -9
H18   -0.793  1.419   -3.492  -4          -3          -7
H19   -0.068  -0.949  -0.707  -6          -6          -7
H20   2.864   -0.663  -1.607  4           4           3
H21   1.705   1.573   -0.584  54          32          -67
H22   0.935   1.970   1.555   -110        -28         198
H23   -1.215  0.393   3.925   -169        462         1038
H24   0.425   1.034   3.783   4           -230        -274
H25   -0.943  1.955   3.148   -27         -200        -285
H26   -1.746  -0.363  0.326   230         -49         169
H27   -2.168  1.166   1.093   306         12          228
H28   -2.462  -0.359  1.936   -1130       -107        -423
H29   -0.521  -1.711  2.834   337         -1148       285
H30   0.286   -1.732  1.262   -186        232         -43
H31   1.133   -1.113  2.671   -181        317         -4

FC[C@@H]1CC[C@H]1c1cccs1

Energy above the relaxed shape: 1079 meV

atom  x (Å)   y (Å)   z (Å)   Fx (meV/Å)  Fy (meV/Å)  Fz (meV/Å)
F1    2.295   1.553   1.323   -1370       325         901
C2    0.932   1.504   1.833   1642        -1212       -834
C3    0.409   0.159   1.430   494         -865        1601
C4    1.266   -1.106  1.766   -1785       -1043       2999
C5    0.769   -1.766  0.508   3856        2118        -1290
C6    0.511   -0.318  0.023   2012        1012        -3380
C7    -0.569  -0.017  -0.932  19          -30         -1847
C8    -0.501  0.589   -2.196  657         417         1633
C9    -1.731  0.707   -2.816  -2682       25          -1245
C10   -2.764  0.071   -2.088  -944        1149        -2683
S11   -2.137  -0.626  -0.717  -542        -498        1490
H12   0.399   2.255   1.318   -473        1131        -372
H13   0.945   1.657   2.910   190         40          -104
H14   -0.629  -0.007  1.759   300         216         199
H15   2.308   -0.959  1.791   1185        584         -331
H16   1.030   -1.666  2.715   70          679         -711
H17   1.570   -2.295  -0.028  -620        -57         -76
H18   -0.065  -2.319  0.616   -2837       -1812       358
H19   1.506   0.128   -0.501  -2074       -1121       1404
H20   0.374   1.097   -2.556  365         -114        -46
H21   -1.947  1.246   -3.794  475         -835        1490
H22   -3.866  0.030   -2.415  2062        -109        842

N#CC[C@@H]1CC[C@H](c2cccs2)C1

Energy above the relaxed shape: 2034 meV

atom  x (Å)   y (Å)   z (Å)   Fx (meV/Å)  Fy (meV/Å)  Fz (meV/Å)
N1    3.023   -4.260  0.971   -2276       2713        -3147
C2    2.444   -3.534  0.202   2377        -2681       3811
C3    1.750   -2.522  -0.582  2442        -36         -1426
C4    1.427   -1.231  0.175   -3845       -3115       -1483
C5    0.337   -1.634  1.272   909         5058        -2125
C6    -0.514  -0.322  1.427   8329        841         -891
C7    0.086   0.625   0.260   -1001       2814        2043
C8    -0.911  1.614   -0.294  -614        1059        269
C9    -0.952  3.007   -0.132  908         -1835       691
C10   -2.099  3.563   -0.683  -2225       4380        -1099
C11   -2.980  2.726   -1.329  73          -1249       7
S12   -2.333  1.123   -1.127  -216        -333        -473
C13   0.686   -0.251  -0.735  -1211       -2756       4
H14   2.454   -2.347  -1.442  -386        251         642
H15   0.964   -3.043  -1.092  -1135       243         141
H16   2.265   -0.763  0.549   1863        699         1128
H17   0.837   -1.890  2.107   1338        -931        3011
H18   -0.286  -2.369  0.979   -1634       -2712       -1326
H19   -0.289  0.110   2.364   -69         671         973
H20   -1.448  -0.424  1.302   -6901       -978        -881
H21   0.887   1.319   0.685   -791        -1059       -198
H22   -0.191  3.515   0.467   -388        18          -440
H23   -2.355  4.726   -0.689  847         -2633       181
H24   -3.942  2.819   -1.924  1591        285         1110
H25   1.323   0.211   -1.427  773         802         -1045
H26   -0.166  -0.782  -1.288  1241        486         523

C[S@@](=O)CC[C@H](Br)c1cccs1

Energy above the relaxed shape: 10350 meV

atom  x (Å)   y (Å)   z (Å)   Fx (meV/Å)  Fy (meV/Å)  Fz (meV/Å)
C1    2.025   -0.914  -2.378  2758        -5228       4539
S2    1.244   0.482   -2.024  -1794       3558        -1092
O3    -0.180  0.257   -2.318  -1167       -104        -669
C4    1.306   0.503   -0.343  4564        -3565       4137
C5    0.657   1.664   0.418   11551       3328        653
C6    -0.667  1.593   0.215   2367        -1967       23297
Br7   -1.447  3.246   1.482   252         -375        -1066
C8    -1.109  0.496   1.049   -5437       -6169       -643
C9    -2.090  -0.638  0.370   5563        7271        6433
C10   -2.309  -1.578  1.236   -5378       -8269       -6234
C11   -1.770  -1.618  2.344   4762        1416        11577
S12   -0.891  -0.196  2.746   575         2282        -2910
H13   3.151   -0.875  -2.095  -1911       -69         -428
H14   1.493   -1.881  -1.830  1321        2437        -1090
H15   1.938   -1.099  -3.357  -236        -487        -3736
H16   2.620   0.521   -0.155  -3719       52          -268
H17   0.943   -0.656  0.166   908         3409        -1635
H18   1.335   1.544   1.534   -3151       563         -2799
H19   1.155   2.735   -0.027  -1217       -2805       1006
H20   -0.970  1.692   -0.535  -8357       2531        -19534
H21   -2.158  -0.486  -0.553  -1282       561         -7515
H22   -2.676  -2.650  0.924   -200        2226        185
H23   -1.757  -2.108  3.373   -769        -595        -2211